## Vibrations, calculated (isolated molecules, harmonic)

### COC[C@@H](O)CC(=O)CN(C)C, C8H17NO3

Vibrational wavenumbers, cm⁻¹: 29, 49, 68, 91, 102, 140, 173, 191, 214, 241, 260, 267, 313, 333, 383, 395, 429, 447, 480, 495, 551, 582, 675, 806, 860, 888, 918, 977, 1001, 1054, 1073, 1078, 1104, 1125, 1129, 1152, 1173, 1186, 1202, 1206, 1233, 1237, 1268, 1298, 1303, 1313, 1369, 1381, 1407, 1430, 1442, 1449, 1460, 1467, 1482, 1485, 1494, 1500, 1505, 1510, 1514, 1519, 1532, 1748, 2947, 2951, 2961, 2994, 3000, 3036, 3041, 3048, 3054, 3077, 3079, 3080, 3122, 3123, 3128, 3136, 3759
Zero-point energy: 159.7 kcal/mol
Entropy at 298.15 K (vibrations below 60 cm^-1 counted as 60): 494.6 J/(mol K)
Rotational constants (GHz): 1.166, 0.620, 0.462

### CCOC[C@@]1(NO)CCCC[C@@H]([C@@H](F)NN)C1, C11H24FN3O2

Vibrational wavenumbers, cm⁻¹: 34, 63, 65, 71, 85, 95, 134, 141, 168, 177, 215, 230, 246, 253, 253, 273, 294, 317, 342, 356, 382, 398, 418, 459, 468, 512, 549, 577, 590, 613, 700, 789, 816, 824, 825, 843, 869, 890, 909, 927, 944, 952, 961, 982, 1007, 1027, 1032, 1058, 1073, 1090, 1112, 1117, 1130, 1153, 1165, 1168, 1187, 1189, 1201, 1211, 1241, 1250, 1259, 1281, 1306, 1311, 1313, 1321, 1323, 1341, 1365, 1377, 1384, 1390, 1392, 1396, 1402, 1412, 1424, 1442, 1452, 1486, 1492, 1496, 1497, 1501, 1506, 1509, 1519, 1522, 1532, 1538, 1690, 2958, 2972, 2984, 3010, 3014, 3017, 3019, 3023, 3039, 3047, 3048, 3061, 3066, 3073, 3081, 3094, 3124, 3129, 3133, 3430, 3479, 3524, 3572, 3693
Zero-point energy: 230.4 kcal/mol
Entropy at 298.15 K (vibrations below 60 cm^-1 counted as 60): 574.6 J/(mol K)
Rotational constants (GHz): 0.620, 0.288, 0.256

### CCOC[C@@]1(NO)CCCC[C@H]([C@@H](F)NN)C1, C11H24FN3O2

Vibrational wavenumbers, cm⁻¹: 42, 51, 63, 84, 93, 119, 122, 139, 168, 176, 205, 235, 247, 263, 278, 284, 306, 310, 331, 338, 368, 389, 419, 431, 470, 483, 520, 528, 564, 606, 690, 759, 770, 810, 826, 838, 865, 895, 900, 908, 944, 960, 974, 976, 997, 1025, 1041, 1052, 1066, 1084, 1103, 1120, 1135, 1150, 1151, 1158, 1189, 1193, 1222, 1226, 1242, 1258, 1262, 1290, 1296, 1311, 1322, 1334, 1340, 1344, 1364, 1366, 1381, 1382, 1398, 1400, 1403, 1412, 1419, 1437, 1454, 1479, 1491, 1495, 1498, 1499, 1509, 1511, 1515, 1519, 1524, 1536, 1705, 2963, 2993, 3007, 3009, 3016, 3028, 3028, 3035, 3048, 3049, 3055, 3065, 3068, 3072, 3080, 3096, 3103, 3128, 3134, 3440, 3456, 3542, 3572, 3837
Zero-point energy: 230.4 kcal/mol
Entropy at 298.15 K (vibrations below 60 cm^-1 counted as 60): 573.1 J/(mol K)
Rotational constants (GHz): 0.442, 0.415, 0.298

### CCOC[C@@]1(NO)CCCC[C@H]([C@H](F)NN)C1, C11H24FN3O2

Vibrational wavenumbers, cm⁻¹: 24, 61, 65, 80, 88, 126, 139, 147, 176, 195, 209, 225, 244, 258, 271, 301, 310, 333, 334, 353, 364, 378, 410, 470, 493, 519, 555, 581, 640, 678, 711, 751, 787, 808, 829, 839, 860, 884, 899, 908, 946, 951, 964, 970, 1000, 1002, 1041, 1047, 1051, 1094, 1100, 1116, 1124, 1128, 1160, 1166, 1184, 1208, 1213, 1228, 1254, 1268, 1276, 1296, 1318, 1324, 1334, 1349, 1357, 1369, 1372, 1386, 1390, 1395, 1396, 1403, 1409, 1415, 1422, 1432, 1452, 1483, 1488, 1492, 1496, 1500, 1503, 1504, 1508, 1524, 1527, 1566, 1683, 2995, 3009, 3011, 3020, 3023, 3030, 3031, 3042, 3046, 3059, 3069, 3070, 3072, 3073, 3083, 3094, 3097, 3121, 3128, 3472, 3481, 3547, 3572, 3576
Zero-point energy: 231.0 kcal/mol
Entropy at 298.15 K (vibrations below 60 cm^-1 counted as 60): 567.8 J/(mol K)
Rotational constants (GHz): 0.702, 0.283, 0.231

### NC/C(C=O)=N\O, C3H6N2O2

Vibrational wavenumbers, cm⁻¹: 54, 129, 207, 251, 283, 343, 363, 481, 505, 616, 681, 806, 906, 913, 1009, 1020, 1108, 1160, 1305, 1364, 1379, 1401, 1433, 1489, 1660, 1676, 1752, 2990, 3080, 3138, 3510, 3599, 3828
Zero-point energy: 63.5 kcal/mol
Entropy at 298.15 K (vibrations below 60 cm^-1 counted as 60): 357.8 J/(mol K)
Rotational constants (GHz): 3.750, 2.167, 1.478

### COC(=O)CC(=O)O[C@@H](C)CC(=O)OC, C9H14O6

Vibrational wavenumbers, cm⁻¹: 21, 26, 31, 51, 58, 102, 126, 146, 149, 165, 167, 181, 206, 245, 271, 293, 312, 352, 386, 410, 456, 488, 592, 595, 614, 688, 731, 796, 860, 905, 918, 924, 930, 976, 1005, 1037, 1045, 1104, 1135, 1182, 1184, 1186, 1186, 1214, 1216, 1235, 1237, 1270, 1321, 1354, 1373, 1388, 1425, 1425, 1458, 1459, 1480, 1481, 1497, 1497, 1505, 1507, 1508, 1509, 1789, 1795, 1808, 3050, 3066, 3068, 3068, 3090, 3106, 3118, 3134, 3148, 3148, 3150, 3152, 3181, 3185
Zero-point energy: 146.8 kcal/mol
Entropy at 298.15 K (vibrations below 60 cm^-1 counted as 60): 556.7 J/(mol K)
Rotational constants (GHz): 1.082, 0.259, 0.233